**Bonds broken and formed, calculated (gas phase, 298.15 K, bond dissociation enthalpies in kJ/mol, ±2 kJ/mol)**

Cc1cc(CN)[nH]n1 + O -> CO + NCc1ccn[nH]1
Broken: C-C in Cc1cc(CN)[nH]n1 456.0, O-H in O 496.4
Formed: C-O in CO 384.1, C-H in NCc1ccn[nH]1 489.7
ΔH = 952.4 - 873.8 = 78.6 kJ/mol

O=CC1CC(=O)N(C(F)(F)F)C1 + F -> O=C1CC(F)CN1C(F)(F)F + C=O
Broken: C-C in O=CC1CC(=O)N(C(F)(F)F)C1 334.9, F-H in F 570.3
Formed: C-F in O=C1CC(F)CN1C(F)(F)F 467.8, C-H in C=O 368.5
ΔH = 905.2 - 836.3 = 68.9 kJ/mol

CC(=O)Oc1c[nH]c(F)n1 + Cl -> CC(=O)OCl + Fc1ncc[nH]1
Broken: O-C in CC(=O)Oc1c[nH]c(F)n1 443.2, Cl-H in Cl 431.1
Formed: O-Cl in CC(=O)OCl 196.7, C-H in Fc1ncc[nH]1 495.5
ΔH = 874.3 - 692.2 = 182.1 kJ/mol